**Computed bond lengths and angles (gas phase, atoms numbered as in the SMILES, hydrogens last)**

**C[C@@H]1CCCC[C@@H]1/N=N/[C@H](N)Nc1c[nH]nn1**

bond: length (Å)
C1-C2: 1.527
C2-C3: 1.532
C3-C4: 1.526
C4-C5: 1.525
C5-C6: 1.525
C6-C7: 1.524
C7-N8: 1.465
N8=N9: 1.237
N9-C10: 1.480
C10-N11: 1.433
C10-N12: 1.453
N12-C13: 1.383
C13:C14: 1.378
C14:N15: 1.356
N15:N16: 1.328
N16:N17: 1.311
C7-C2: 1.536
N17:C13: 1.361
C1-H18: 1.089
C1-H19: 1.090
C1-H20: 1.088
C2-H21: 1.094
C3-H22: 1.094
C3-H23: 1.092
C4-H24: 1.093
C4-H25: 1.091
C5-H26: 1.090
C5-H27: 1.094
C6-H28: 1.091
C6-H29: 1.092
C7-H30: 1.094
C10-H31: 1.095
N11-H32: 1.013
N11-H33: 1.012
N12-H34: 1.012
C14-H35: 1.073
N15-H36: 1.004

angle: value (degrees)
C1-C2-C3: 112.0
C1-C2-C7: 113.7
C3-C2-C7: 108.4
C2-C3-C4: 112.5
C3-C4-C5: 110.7
C4-C5-C6: 111.1
C5-C6-C7: 110.4
C6-C7-N8: 108.7
C6-C7-C2: 112.5
N8-C7-C2: 109.4
C7-N8-N9: 113.1
N8-N9-C10: 113.9
N9-C10-N11: 107.6
N9-C10-N12: 110.8

**C[C@@H]1C=C([SiH3])C1**

bond: length (Å)
C1-C2: 1.516
C2-C3: 1.513
C3=C4: 1.348
C4-Si5: 1.848
C4-C6: 1.529
C6-C2: 1.563
C1-H7: 1.090
C1-H8: 1.091
C1-H9: 1.090
C2-H10: 1.092
C3-H11: 1.083
Si5-H12: 1.477
Si5-H13: 1.476
Si5-H14: 1.477
C6-H15: 1.091
C6-H16: 1.090

angle: value (degrees)
C1-C2-C3: 117.0
C1-C2-C6: 116.2
C3-C2-C6: 85.2
C2-C3-C4: 95.6
C3-C4-Si5: 132.9
C3-C4-C6: 92.5
Si5-C4-C6: 134.5
C4-C6-C2: 86.7